Conformers of C=C(C)C/C(=N\CF)OC, computed (gas phase, atoms numbered as in the SMILES, hydrogens last, ±0.4 kJ/mol)

conformer: shape | energy above the lowest (kJ/mol)
- 1: C1-C2-C4-C5 -121°; C2-C4-C5-N6 73°; C5-N6-C7-F8 160°; C4-C5-O9-C10 178° | 0.00
- 2: C1-C2-C4-C5 2°; C2-C4-C5-N6 82°; C5-N6-C7-F8 177°; C4-C5-O9-C10 177° | 1.75
- 3: C1-C2-C4-C5 121°; C2-C4-C5-N6 139°; C5-N6-C7-F8 61°; C4-C5-O9-C10 -179° | 3.81
- 4: C1-C2-C4-C5 -115°; C2-C4-C5-N6 -109°; C5-N6-C7-F8 -67°; C4-C5-O9-C10 -178° | 4.04
- 5: C1-C2-C4-C5 -3°; C2-C4-C5-N6 99°; C5-N6-C7-F8 -54°; C4-C5-O9-C10 178° | 5.14